**Dissociation curves (calculated, isolated molecules, molecules kept rigid in the shapes that they have in contact, zero with the same shapes far apart, machine-learned potential, ±0.4 kJ/mol)**

**C=C[C@@H](F)C=O and chlorobenzene (Clc1ccccc1), C···Cl**

distance (Å)  energy (kJ/mol)
3.55          -11
3.75          -18
3.95          -20
4.15          -19
4.35          -17
4.65          -13
4.95          -10
5.45          -7
5.95          -4
6.95          -2
7.95          -1
9.95          0

**NCC[SiH2]N and toluene (Cc1ccccc1), Si···C**

distance (Å)  energy (kJ/mol)
3.42          -12
3.62          -21
3.82          -23
4.02          -22
4.22          -19
4.52          -15
4.82          -11
5.32          -7
5.82          -4
6.82          -2
7.82          -1
9.82          0

**O[C@@H]([SiH3])S and benzonitrile (N#Cc1ccccc1), O···C**

distance (Å)  energy (kJ/mol)
2.78          -14
2.98          -23
3.18          -25
3.38          -24
3.58          -21
3.88          -17
4.18          -13
4.68          -8
5.18          -5
6.18          -2
7.18          -1
9.18          0